Bond lengths and angles (calculated, gas phase, atoms numbered as in the SMILES, hydrogens last)

N=CN:

bond: length (Å)
N1=C2: 1.273
C2-N3: 1.370

angle: value (degrees)
N1-C2-N3: 121.7

CC/N=C\CN(C)C:

bond: length (Å)
C1-C2: 1.515
C2-N3: 1.461
N3=C4: 1.270
C4-C5: 1.506
C5-N6: 1.451
N6-C7: 1.451
N6-C8: 1.453

angle: value (degrees)
C1-C2-N3: 110.1
C2-N3-C4: 117.8
N3-C4-C5: 127.0
C4-C5-N6: 111.2
C5-N6-C7: 110.6
C5-N6-C8: 110.4
C7-N6-C8: 109.9

O=c1cc([N+](=O)[O-])cc[nH]1:

bond: length (Å)
O1=C2: 1.217
C2:C3: 1.454
C3:C4: 1.353
C4-N5: 1.478
N5=O6: 1.219
N5-O7: 1.222
C4:C8: 1.419
C8:C9: 1.354
C9:N10: 1.363
N10:C2: 1.394

angle: value (degrees)
O1-C2-C3: 125.6
O1-C2-N10: 120.8
C3-C2-N10: 113.5
C2-C3-C4: 119.9
C3-C4-N5: 118.4
C3-C4-C8: 123.9
N5-C4-C8: 117.7
C4-N5-O6: 117.8
C4-N5-O7: 116.8
O6-N5-O7: 125.4
C4-C8-C9: 116.3
C8-C9-N10: 121.0
C9-N10-C2: 125.5

C[C@@H]1O[C@@H]1C=O:

bond: length (Å)
C1-C2: 1.499
C2-O3: 1.422
O3-C4: 1.432
C4-C5: 1.487
C5=O6: 1.207
C4-C2: 1.474

angle: value (degrees)
C1-C2-O3: 117.7
C1-C2-C4: 124.1
O3-C2-C4: 59.2
C2-O3-C4: 62.2
O3-C4-C5: 115.6
O3-C4-C2: 58.6
C5-C4-C2: 120.7
C4-C5-O6: 122.5

C[C@@H]1O[C@H]1C=O:

bond: length (Å)
C1-C2: 1.497
C2-O3: 1.422
O3-C4: 1.433
C4-C5: 1.485
C5=O6: 1.206
C4-C2: 1.470

angle: value (degrees)
C1-C2-O3: 116.9
C1-C2-C4: 120.9
O3-C2-C4: 59.4
C2-O3-C4: 62.0
O3-C4-C5: 114.5
O3-C4-C2: 58.6
C5-C4-C2: 118.7
C4-C5-O6: 123.4

CO/C(CCc1ccccc1)=N/CC(C)C:

bond: length (Å)
C1-O2: 1.424
O2-C3: 1.356
C3-C4: 1.502
C4-C5: 1.539
C5-C6: 1.503
C6:C7: 1.395
C7:C8: 1.390
C8:C9: 1.391
C9:C10: 1.391
C10:C11: 1.391
C3=N12: 1.264
N12-C13: 1.457
C13-C14: 1.526
C14-C15: 1.523
C14-C16: 1.523
C11:C6: 1.395

angle: value (degrees)
C1-O2-C3: 115.3
O2-C3-C4: 109.8
O2-C3-N12: 120.4
C4-C3-N12: 129.7
C3-C4-C5: 111.6
C4-C5-C6: 111.9
C5-C6-C7: 120.6
C5-C6-C11: 120.7
C7-C6-C11: 118.6
C6-C7-C8: 120.8
C7-C8-C9: 120.0
C8-C9-C10: 119.6
C9-C10-C11: 120.1
C10-C11-C6: 120.8